## Reaction thermochemistry (computed, isolated molecules, 298.15 K, ±0.9 kcal/mol)

reaction,type,heat of reaction (kcal/mol)
SC1CN(Br)CCO1 + chlorine (ClCl) → SC1CN(Br)CC(Cl)O1 + hydrogen chloride (Cl),chlorination of a saturated carbon,-28.4
SC1CN(Br)CCO1 + chlorine (ClCl) → SC1(Cl)CN(Br)CCO1 + hydrogen chloride (Cl),chlorination of a saturated carbon,-29.4
COC(NC(=O)c1ccccc1)C(F)(F)F + water (O) → COC(N)C(F)(F)F + benzoic acid (O=C(O)c1ccccc1),hydrolysis of the C(=O)-N bond,2.5
COC(NC(=O)c1ccccc1)C(F)(F)F + chlorine (ClCl) → O=C(NC(OCCl)C(F)(F)F)c1ccccc1 + hydrogen chloride (Cl),chlorination of a saturated carbon,-30.4
COC(NC(=O)c1ccccc1)C(F)(F)F + methane (C) → COC(C)NC(=O)c1ccccc1 + fluoroform (FC(F)F),exchange of groups with methane,2.9
COC(NC(=O)c1ccccc1)C(F)(F)F + chlorine (ClCl) → COC(NC(=O)c1ccc(Cl)cc1)C(F)(F)F + hydrogen chloride (Cl),chlorination of the aromatic ring,-29.1